Bond lengths and angles (calculated, isolated molecules, atoms numbered as in the SMILES, hydrogens last):

**N#Cc1ccc(/C=C/B(O)O)cc1**

{"bond": "N1#C2", "length_angstrom": 1.158}
{"bond": "C2-C3", "length_angstrom": 1.434}
{"bond": "C3:C4", "length_angstrom": 1.399}
{"bond": "C4:C5", "length_angstrom": 1.383}
{"bond": "C5:C6", "length_angstrom": 1.400}
{"bond": "C6-C7", "length_angstrom": 1.467}
{"bond": "C7=C8", "length_angstrom": 1.344}
{"bond": "C8-B9", "length_angstrom": 1.557}
{"bond": "B9-O10", "length_angstrom": 1.368}
{"bond": "B9-O11", "length_angstrom": 1.361}
{"bond": "C6:C12", "length_angstrom": 1.398}
{"bond": "C12:C13", "length_angstrom": 1.387}
{"bond": "C13:C3", "length_angstrom": 1.394}

{"angle": "N1-C2-C3", "value_degrees": 179.8}
{"angle": "C2-C3-C4", "value_degrees": 119.8}
{"angle": "C2-C3-C13", "value_degrees": 120.2}
{"angle": "C4-C3-C13", "value_degrees": 120.0}
{"angle": "C3-C4-C5", "value_degrees": 119.9}
{"angle": "C4-C5-C6", "value_degrees": 120.9}
{"angle": "C5-C6-C7", "value_degrees": 122.9}
{"angle": "C5-C6-C12", "value_degrees": 118.4}
{"angle": "C7-C6-C12", "value_degrees": 118.6}
{"angle": "C6-C7-C8", "value_degrees": 127.2}
{"angle": "C7-C8-B9", "value_degrees": 121.3}
{"angle": "C8-B9-O10", "value_degrees": 123.2}
{"angle": "C8-B9-O11", "value_degrees": 118.9}
{"angle": "O10-B9-O11", "value_degrees": 117.9}

**N#Cc1ccc(/C=C\CC(=O)O)cc1**

{"bond": "N1#C2", "length_angstrom": 1.158}
{"bond": "C2-C3", "length_angstrom": 1.434}
{"bond": "C3:C4", "length_angstrom": 1.397}
{"bond": "C4:C5", "length_angstrom": 1.384}
{"bond": "C5:C6", "length_angstrom": 1.400}
{"bond": "C6-C7", "length_angstrom": 1.472}
{"bond": "C7=C8", "length_angstrom": 1.339}
{"bond": "C8-C9", "length_angstrom": 1.503}
{"bond": "C9-C10", "length_angstrom": 1.508}
{"bond": "C10=O11", "length_angstrom": 1.203}
{"bond": "C10-O12", "length_angstrom": 1.347}
{"bond": "C6:C13", "length_angstrom": 1.399}
{"bond": "C13:C14", "length_angstrom": 1.388}
{"bond": "C14:C3", "length_angstrom": 1.395}

{"angle": "N1-C2-C3", "value_degrees": 179.9}
{"angle": "C2-C3-C4", "value_degrees": 119.9}
{"angle": "C2-C3-C14", "value_degrees": 120.0}
{"angle": "C4-C3-C14", "value_degrees": 120.0}
{"angle": "C3-C4-C5", "value_degrees": 119.5}
{"angle": "C4-C5-C6", "value_degrees": 121.1}
{"angle": "C5-C6-C7", "value_degrees": 118.4}
{"angle": "C5-C6-C13", "value_degrees": 118.7}
{"angle": "C7-C6-C13", "value_degrees": 122.8}
{"angle": "C6-C7-C8", "value_degrees": 127.7}
{"angle": "C7-C8-C9", "value_degrees": 126.4}
{"angle": "C8-C9-C10", "value_degrees": 110.2}
{"angle": "C9-C10-O11", "value_degrees": 125.5}
{"angle": "C9-C10-O12", "value_degrees": 111.7}

**N#Cc1ccc(/C=C\Cc2ccccc2)cc1**

{"bond": "N1#C2", "length_angstrom": 1.158}
{"bond": "C2-C3", "length_angstrom": 1.434}
{"bond": "C3:C4", "length_angstrom": 1.395}
{"bond": "C4:C5", "length_angstrom": 1.387}
{"bond": "C5:C6", "length_angstrom": 1.400}
{"bond": "C6-C7", "length_angstrom": 1.471}
{"bond": "C7=C8", "length_angstrom": 1.340}
{"bond": "C8-C9", "length_angstrom": 1.497}
{"bond": "C9-C10", "length_angstrom": 1.516}
{"bond": "C10:C11", "length_angstrom": 1.393}
{"bond": "C11:C12", "length_angstrom": 1.393}
{"bond": "C12:C13", "length_angstrom": 1.388}
{"bond": "C13:C14", "length_angstrom": 1.392}
{"bond": "C14:C15", "length_angstrom": 1.388}
{"bond": "C6:C16", "length_angstrom": 1.400}
{"bond": "C16:C17", "length_angstrom": 1.385}
{"bond": "C17:C3", "length_angstrom": 1.396}
{"bond": "C15:C10", "length_angstrom": 1.396}

{"angle": "N1-C2-C3", "value_degrees": 179.9}
{"angle": "C2-C3-C4", "value_degrees": 120.1}
{"angle": "C2-C3-C17", "value_degrees": 120.0}
{"angle": "C4-C3-C17", "value_degrees": 120.0}
{"angle": "C3-C4-C5", "value_degrees": 120.0}
{"angle": "C4-C5-C6", "value_degrees": 120.8}
{"angle": "C5-C6-C7", "value_degrees": 122.9}
{"angle": "C5-C6-C16", "value_degrees": 118.4}
{"angle": "C7-C6-C16", "value_degrees": 118.6}
{"angle": "C6-C7-C8", "value_degrees": 127.5}
{"angle": "C7-C8-C9", "value_degrees": 127.3}
{"angle": "C8-C9-C10", "value_degrees": 114.4}
{"angle": "C9-C10-C11", "value_degrees": 122.0}
{"angle": "C9-C10-C15", "value_degrees": 119.4}

**N#Cc1ccc(/C=C/N)cc1**

{"bond": "N1#C2", "length_angstrom": 1.159}
{"bond": "C2-C3", "length_angstrom": 1.432}
{"bond": "C3:C4", "length_angstrom": 1.398}
{"bond": "C4:C5", "length_angstrom": 1.383}
{"bond": "C5:C6", "length_angstrom": 1.403}
{"bond": "C6-C7", "length_angstrom": 1.458}
{"bond": "C7=C8", "length_angstrom": 1.343}
{"bond": "C8-N9", "length_angstrom": 1.381}
{"bond": "C6:C10", "length_angstrom": 1.401}
{"bond": "C10:C11", "length_angstrom": 1.385}
{"bond": "C11:C3", "length_angstrom": 1.395}

{"angle": "N1-C2-C3", "value_degrees": 179.9}
{"angle": "C2-C3-C4", "value_degrees": 120.2}
{"angle": "C2-C3-C11", "value_degrees": 120.2}
{"angle": "C4-C3-C11", "value_degrees": 119.6}
{"angle": "C3-C4-C5", "value_degrees": 120.1}
{"angle": "C4-C5-C6", "value_degrees": 121.2}
{"angle": "C5-C6-C7", "value_degrees": 123.2}
{"angle": "C5-C6-C10", "value_degrees": 117.8}
{"angle": "C7-C6-C10", "value_degrees": 119.0}
{"angle": "C6-C7-C8", "value_degrees": 125.0}
{"angle": "C7-C8-N9", "value_degrees": 125.2}
{"angle": "C6-C10-C11", "value_degrees": 121.5}
{"angle": "C10-C11-C3", "value_degrees": 119.8}

**N#Cc1ccc(/C=C\N)cc1**

{"bond": "N1#C2", "length_angstrom": 1.159}
{"bond": "C2-C3", "length_angstrom": 1.433}
{"bond": "C3:C4", "length_angstrom": 1.395}
{"bond": "C4:C5", "length_angstrom": 1.387}
{"bond": "C5:C6", "length_angstrom": 1.403}
{"bond": "C6-C7", "length_angstrom": 1.461}
{"bond": "C7=C8", "length_angstrom": 1.346}
{"bond": "C8-N9", "length_angstrom": 1.384}
{"bond": "C6:C10", "length_angstrom": 1.403}
{"bond": "C10:C11", "length_angstrom": 1.383}
{"bond": "C11:C3", "length_angstrom": 1.398}

{"angle": "N1-C2-C3", "value_degrees": 179.9}
{"angle": "C2-C3-C4", "value_degrees": 120.2}
{"angle": "C2-C3-C11", "value_degrees": 120.1}
{"angle": "C4-C3-C11", "value_degrees": 119.7}
{"angle": "C3-C4-C5", "value_degrees": 120.0}
{"angle": "C4-C5-C6", "value_degrees": 121.1}
{"angle": "C5-C6-C7", "value_degrees": 123.0}
{"angle": "C5-C6-C10", "value_degrees": 117.9}
{"angle": "C7-C6-C10", "value_degrees": 119.1}
{"angle": "C6-C7-C8", "value_degrees": 127.0}
{"angle": "C7-C8-N9", "value_degrees": 127.6}
{"angle": "C6-C10-C11", "value_degrees": 121.4}
{"angle": "C10-C11-C3", "value_degrees": 119.8}

**NC(=O)/C=C/C1CC1**

{"bond": "N1-C2", "length_angstrom": 1.365}
{"bond": "C2=O3", "length_angstrom": 1.217}
{"bond": "C2-C4", "length_angstrom": 1.486}
{"bond": "C4=C5", "length_angstrom": 1.335}
{"bond": "C5-C6", "length_angstrom": 1.474}
{"bond": "C6-C7", "length_angstrom": 1.515}
{"bond": "C7-C8", "length_angstrom": 1.500}
{"bond": "C8-C6", "length_angstrom": 1.500}

{"angle": "N1-C2-O3", "value_degrees": 121.9}
{"angle": "N1-C2-C4", "value_degrees": 114.5}
{"angle": "O3-C2-C4", "value_degrees": 123.6}
{"angle": "C2-C4-C5", "value_degrees": 120.0}
{"angle": "C4-C5-C6", "value_degrees": 126.3}
{"angle": "C5-C6-C7", "value_degrees": 118.8}
{"angle": "C5-C6-C8", "value_degrees": 122.2}
{"angle": "C7-C6-C8", "value_degrees": 59.7}
{"angle": "C6-C7-C8", "value_degrees": 59.7}
{"angle": "C7-C8-C6", "value_degrees": 60.7}